## Computed reaction thermochemistry (gas phase, 298.15 K, from a machine-learned potential, ±0.6 kcal/mol)

reaction: type; heat of reaction (kcal/mol); Gibbs energy of reaction (kcal/mol)
CCCCCCCC + methane, C = ethane, CC + CCCCCCC: exchange of groups with methane; 2.1; 1.3
CCCCCCON=O + water, O = CCCCCCO + O=NO: hydrolysis of the nitrite; 6.1; 4.8
CCCCCCS + chlorine, ClCl = CCCCC(Cl)CS + hydrogen chloride, Cl: chlorination of a saturated carbon; -31.6; -30.6